**Calculated bond strengths (isolated molecules, 298.15 K, ±0.6 kcal/mol)**

**CC(=O)c1ncccc1Cc1ccccc1**

bond	radicals formed	bond dissociation enthalpy (kcal/mol)
C-H	CC(=O)c1ncccc1[CH]c1ccccc1 + hydrogen atom ([H])	84.1
C-C	methyl radical ([CH3]) + O=[C]c1ncccc1Cc1ccccc1	87.2
C-C	[CH2]c1cccnc1C(C)=O + phenyl radical ([c]1ccccc1)	91.1
C-C	CC(=O)c1[c]cccn1 + benzyl radical ([CH2]c1ccccc1)	91.4
C-C	acetyl radical (C[C]=O) + [c]1ncccc1Cc1ccccc1	91.7
C-H	[CH2]C(=O)c1ncccc1Cc1ccccc1 + hydrogen atom ([H])	95.7
C-H	CC(=O)c1n[c]ccc1Cc1ccccc1 + hydrogen atom ([H])	107.6
C-H	CC(=O)c1ncccc1Cc1[c]cccc1 + hydrogen atom ([H])	112.4
C-H	CC(=O)c1ncc[c]c1Cc1ccccc1 + hydrogen atom ([H])	112.4
C-H	CC(=O)c1ncccc1Cc1c[c]ccc1 + hydrogen atom ([H])	112.6
C-H	CC(=O)c1ncccc1Cc1cc[c]cc1 + hydrogen atom ([H])	113.0
C-H	CC(=O)c1nc[c]cc1Cc1ccccc1 + hydrogen atom ([H])	113.0

**CC(=O)c1ncccc1Cl**

bond	radicals formed	bond dissociation enthalpy (kcal/mol)
C-C	methyl radical ([CH3]) + O=[C]c1ncccc1Cl	85.9
C-C	acetyl radical (C[C]=O) + Clc1[c]nccc1	89.8
C-Cl	CC(=O)c1[c]cccn1 + chlorine atom ([Cl])	92.9
C-H	[CH2]C(=O)c1ncccc1Cl + hydrogen atom ([H])	95.6
C-H	CC(=O)c1n[c]ccc1Cl + hydrogen atom ([H])	108.2
C-H	CC(=O)c1nc[c]cc1Cl + hydrogen atom ([H])	113.5
C-H	CC(=O)c1ncc[c]c1Cl + hydrogen atom ([H])	114.0

**CC(=O)c1ncccc1O**

bond	radicals formed	bond dissociation enthalpy (kcal/mol)
C-C	methyl radical ([CH3]) + O=[C]c1ncccc1O	91.4
C-H	[CH2]C(=O)c1ncccc1O + hydrogen atom ([H])	95.8
C-C	acetyl radical (C[C]=O) + Oc1[c]nccc1	99.9
O-H	CC(=O)c1ncccc1[O] + hydrogen atom ([H])	101.9
C-H	CC(=O)c1n[c]ccc1O + hydrogen atom ([H])	108.4
C-H	CC(=O)c1nc[c]cc1O + hydrogen atom ([H])	112.8
C-H	CC(=O)c1ncc[c]c1O + hydrogen atom ([H])	114.5
C-O	CC(=O)c1[c]cccn1 + hydroxyl radical ([OH])	120.3

**CC(=O)c1ncccc1S(C)(=O)=O**

bond	radicals formed	bond dissociation enthalpy (kcal/mol)
C-S	CC(=O)c1ncccc1[S](=O)=O + methyl radical ([CH3])	73.0
C-S	CC(=O)c1[c]cccn1 + C[S](=O)=O	80.5
C-C	methyl radical ([CH3]) + CS(=O)(=O)c1cccnc1[C]=O	88.4
C-C	acetyl radical (C[C]=O) + CS(=O)(=O)c1[c]nccc1	91.9
C-H	[CH2]C(=O)c1ncccc1S(C)(=O)=O + hydrogen atom ([H])	96.4
C-H	[CH2]S(=O)(=O)c1cccnc1C(C)=O + hydrogen atom ([H])	104.3
C-H	CC(=O)c1n[c]ccc1S(C)(=O)=O + hydrogen atom ([H])	108.4
C-H	CC(=O)c1nc[c]cc1S(C)(=O)=O + hydrogen atom ([H])	114.1
C-H	CC(=O)c1ncc[c]c1S(C)(=O)=O + hydrogen atom ([H])	114.5

**CC(C)(C)c1cccnc1C#N**

bond	radicals formed	bond dissociation enthalpy (kcal/mol)
C-C	methyl radical ([CH3]) + C[C](C)c1cccnc1C#N	84.0
C-C	tert-butyl radical (C[C](C)C) + N#Cc1[c]cccn1	99.7
C-H	[CH2]C(C)(C)c1cccnc1C#N + hydrogen atom ([H])	102.5
C-H	CC(C)(C)c1cc[c]nc1C#N + hydrogen atom ([H])	108.4
C-H	CC(C)(C)c1[c]ccnc1C#N + hydrogen atom ([H])	111.0
C-H	CC(C)(C)c1c[c]cnc1C#N + hydrogen atom ([H])	113.3
C-C	CC(C)(C)c1[c]nccc1 + [C]#N	123.4

**CC(C)(C)c1cccnc1C(C)(C)C**

bond	radicals formed	bond dissociation enthalpy (kcal/mol)
C-C	methyl radical ([CH3]) + C[C](C)c1cccnc1C(C)(C)C	69.4
C-C	C[C](C)c1ncccc1C(C)(C)C + methyl radical ([CH3])	70.4
C-C	CC(C)(C)c1[c]nccc1 + tert-butyl radical (C[C](C)C)	73.9
C-C	tert-butyl radical (C[C](C)C) + CC(C)(C)c1[c]cccn1	77.4
C-H	[CH2]C(C)(C)c1ncccc1C(C)(C)C + hydrogen atom ([H])	97.5
C-H	[CH2]C(C)(C)c1cccnc1C(C)(C)C + hydrogen atom ([H])	97.8
C-H	CC(C)(C)c1cc[c]nc1C(C)(C)C + hydrogen atom ([H])	105.7
C-H	CC(C)(C)c1[c]ccnc1C(C)(C)C + hydrogen atom ([H])	107.0
C-H	CC(C)(C)c1c[c]cnc1C(C)(C)C + hydrogen atom ([H])	112.8